Conformers, computed (gas phase, atoms numbered as in the SMILES, hydrogens last, ±0.1 kcal/mol)

CN(/C=N/O)[C@H]1C[C@H](C(=O)O)CS1:

| conformer | shape | ΔE (kcal/mol) |
| --- | --- | --- |
| 1 | C1-N2-C3-N4 8°; C3-N4-O5-H18 177°; C1-N2-C6-C7 -69°; C7-C8-C9-O10 6°; C8-C9-O11-H23 180° | 0.00 |
| 2 | C1-N2-C3-N4 6°; C3-N4-O5-H18 177°; C1-N2-C6-C7 -54°; C7-C8-C9-O10 -18°; C8-C9-O11-H23 178° | 0.86 |
| 3 | C1-N2-C3-N4 -4°; C3-N4-O5-H18 -178°; C1-N2-C6-C7 -57°; C7-C8-C9-O10 -91°; C8-C9-O11-H23 -177° | 1.44 |
| 4 | C1-N2-C3-N4 2°; C3-N4-O5-H18 180°; C1-N2-C6-C7 76°; C7-C8-C9-O10 -9°; C8-C9-O11-H23 179° | 1.51 |
| 5 | C1-N2-C3-N4 -4°; C3-N4-O5-H18 -178°; C1-N2-C6-C7 -56°; C7-C8-C9-O10 -17°; C8-C9-O11-H23 178° | 1.55 |

CN(/C=N/O)[C@H]1C[C@@H](C(=O)O)CS1:

| conformer | shape | ΔE (kcal/mol) |
| --- | --- | --- |
| 1 | C1-N2-C3-N4 8°; C3-N4-O5-H18 178°; C1-N2-C6-C7 -68°; C7-C8-C9-O10 100°; C8-C9-O11-H23 178° | 0.00 |
| 2 | C1-N2-C3-N4 -3°; C3-N4-O5-H18 -180°; C1-N2-C6-C7 -53°; C7-C8-C9-O10 16°; C8-C9-O11-H23 -178° | 0.47 |
| 3 | C1-N2-C3-N4 150°; C3-N4-O5-H18 176°; C1-N2-C6-C7 -62°; C7-C8-C9-O10 20°; C8-C9-O11-H23 -178° | 0.75 |
| 4 | C1-N2-C3-N4 2°; C3-N4-O5-H18 -173°; C1-N2-C6-C7 78°; C7-C8-C9-O10 136°; C8-C9-O11-H23 174° | 0.93 |
| 5 | C1-N2-C3-N4 -4°; C3-N4-O5-H18 -179°; C1-N2-C6-C7 -57°; C7-C8-C9-O10 129°; C8-C9-O11-H23 -177° | 1.69 |